# Vibrations of C=C[C@H]1Oc2c(C(=O)OC)ccnc2[C@@]1(CN)[C@@H](C)CC(=O)O, C16H20N2O5 (computed, gas phase, harmonic)

Frequencies (harmonic, cm-1): 23, 30, 33, 48, 58, 68, 89, 102, 110, 132, 142, 153, 166, 191, 201, 227, 238, 245, 261, 282, 293, 313, 334, 350, 358, 373, 374, 416, 444, 471, 487, 532, 543, 571, 592, 618, 646, 650, 662, 690, 723, 772, 777, 810, 842, 863, 869, 873, 895, 903, 908, 944, 955, 966, 986, 996, 1006, 1016, 1027, 1054, 1092, 1099, 1114, 1123, 1147, 1166, 1174, 1185, 1186, 1215, 1222, 1228, 1250, 1264, 1270, 1296, 1318, 1323, 1327, 1340, 1352, 1357, 1372, 1378, 1419, 1428, 1431, 1441, 1466, 1473, 1478, 1497, 1506, 1508, 1510, 1511, 1535, 1618, 1650, 1661, 1697, 1774, 1814, 3028, 3040, 3051, 3057, 3061, 3066, 3070, 3093, 3116, 3123, 3148, 3152, 3176, 3183, 3193, 3217, 3247, 3503, 3588, 3770
Zero-point energy: 9.534 eV
Entropy at 298.15 K (vibrations below 60 cm^-1 counted as 60): 661.3 J/(mol K)
Rotational constants (GHz): 0.343, 0.183, 0.179